## Proton affinities of C=CC(N)C(=O)OCF, computed (gas phase, 298.15 K, ±2 kJ/mol)

ion formed: atom; proton affinity (kJ/mol)
- C=CC([NH3+])C(=O)OCF: N; 899.5